# Conformers of C=CCCC(=O)O[C@@H](C=C)CCl (computed, isolated molecules, atoms numbered as in the SMILES, hydrogens last, machine-learned potential, ±0.4 kJ/mol)

| conformer | shape | ΔE (kJ/mol) |
| --- | --- | --- |
| 1 | C1-C2-C3-C4 119°; C2-C3-C4-C5 -60°; C3-C4-C5-O6 109°; C4-C5-O7-C8 176°; C5-O7-C8-C9 152° | 0.00 |
| 2 | C1-C2-C3-C4 2°; C2-C3-C4-C5 69°; C3-C4-C5-O6 40°; C4-C5-O7-C8 180°; C5-O7-C8-C9 156° | 0.29 |
| 3 | C1-C2-C3-C4 1°; C2-C3-C4-C5 70°; C3-C4-C5-O6 39°; C4-C5-O7-C8 -179°; C5-O7-C8-C9 91° | 1.01 |
| 4 | C1-C2-C3-C4 118°; C2-C3-C4-C5 179°; C3-C4-C5-O6 0°; C4-C5-O7-C8 -177°; C5-O7-C8-C9 154° | 2.33 |
| 5 | C1-C2-C3-C4 118°; C2-C3-C4-C5 179°; C3-C4-C5-O6 0°; C4-C5-O7-C8 -180°; C5-O7-C8-C9 159° | 3.17 |